**Conformers, computed (isolated molecules, atoms numbered as in the SMILES, hydrogens last, ±0.4 kJ/mol)**

N#C[C@@H]1CC[C@@H]1C1CCC1:

conformer	shape	ΔE (kJ/mol)
1	C5-C6-C7-C8 179°	0.0
2	C5-C6-C7-C8 77°	0.6
3	C5-C6-C7-C8 -38°	1.8
4	C5-C6-C7-C8 79°	2.3
5	C5-C6-C7-C8 65°	4.6

N#C[C@@H]1CC[C@H]1C1CCC1:

conformer	shape	ΔE (kJ/mol)
1	C5-C6-C7-C8 -75°	0.0
2	C5-C6-C7-C8 162°	0.8
3	C5-C6-C7-C8 39°	4.6
4	C5-C6-C7-C8 176°	5.2
5	C5-C6-C7-C8 166°	7.8

COC(=O)/C(C)=C/CC(C)=O:

conformer	shape	ΔE (kJ/mol)
1	C1-O2-C3-O4 0°; O2-C3-C5-C6 180°; C5-C7-C8-C9 -106°; C7-C8-C9-C10 81°	0.0
2	C1-O2-C3-O4 0°; O2-C3-C5-C6 4°; C5-C7-C8-C9 81°; C7-C8-C9-C10 69°	0.2
3	C1-O2-C3-O4 1°; O2-C3-C5-C6 -178°; C5-C7-C8-C9 82°; C7-C8-C9-C10 69°	0.7
4	C1-O2-C3-O4 1°; O2-C3-C5-C6 -177°; C5-C7-C8-C9 -144°; C7-C8-C9-C10 172°	0.8
5	C1-O2-C3-O4 0°; O2-C3-C5-C6 3°; C5-C7-C8-C9 108°; C7-C8-C9-C10 -55°	2.1